## Tautomeric equilibria (computed, gas phase, 298.15 K, from a machine-learned potential, ±0.02 eV)

{"tautomer_a": "CC(=O)ON1CCC(C(N)=O)CC1", "tautomer_b": "CC(=O)ON1CCC(=C(N)O)CC1", "delta_h_a_to_b_ev": 1.032, "delta_g_a_to_b_ev": 1.034}
{"tautomer_a": "CC(=O)ON1CCC(C(N)=O)CC1", "tautomer_b": "C=C(O)ON1CCC(C(N)=O)CC1", "delta_h_a_to_b_ev": 0.954, "delta_g_a_to_b_ev": 0.985}
{"tautomer_a": "CC(=O)ON1CCC(C(N)=O)CC1", "tautomer_b": "C=C(O)ON1CCC(C(=N)O)CC1", "delta_h_a_to_b_ev": 1.515, "delta_g_a_to_b_ev": 1.583}
{"tautomer_a": "CC(=O)ON1CCC(C(N)=O)CC1", "tautomer_b": "CC(=O)ON1CCC(C(=N)O)CC1", "delta_h_a_to_b_ev": 0.526, "delta_g_a_to_b_ev": 0.548}